**Reaction energies (calculated, gas phase, 298.15 K, machine-learned potential, ±2 kJ/mol)**

| reaction | heat of reaction (kJ/mol) | Gibbs energy of reaction (kJ/mol) | log10 K |
| --- | --- | --- | --- |
| CC(=[N+]=[N-])C1CCC1 + hydrogen, [H][H] -> CCCCC(C)=[N+]=[N-] | -141.2 | -111.6 | 19.5 |
| CC(=[N+]=[N-])C1CCC1 + hydrogen, [H][H] -> CCC(C)C(C)=[N+]=[N-] | -146.8 | -115.9 | 20.3 |
| CC(=[N+]=[N-])C1CCC1 + chlorine, ClCl -> CC(=[N+]=[N-])C1(Cl)CCC1 + hydrogen chloride, Cl | -141.8 | -137.6 | 24.1 |
| CC(=[N+]=[N-])C1CCC1 + chlorine, ClCl -> [N-]=[N+]=C(CCl)C1CCC1 + hydrogen chloride, Cl | -123.6 | -120.2 | 21.1 |